Bond dissociation enthalpies of CCCC=CC(=O)CCl, computed (gas phase, 298.15 K, ±0.5 kcal/mol):

bond: radicals formed | bond dissociation enthalpy (kcal/mol)
C-C: [CH2]C (ethyl radical) + [CH2]C=CC(=O)CCl | 71.3
C-Cl: [CH2]C(=O)C=CCCC + [Cl] (chlorine atom) | 75.7
C-C: CCCC=C[C]=O + [CH2]Cl | 78.9
C-H: CC[CH]C=CC(=O)CCl + [H] (hydrogen atom) | 81.8
C-H: CCCC=CC(=O)[CH]Cl + [H] (hydrogen atom) | 89.4
C-C: [CH3] (methyl radical) + [CH2]CC=CC(=O)CCl | 90.0
C-C: [CH]=CCCC + O=[C]CCl | 96.9
C-H: C[CH]CC=CC(=O)CCl + [H] (hydrogen atom) | 99.0
C-H: [CH2]CCC=CC(=O)CCl + [H] (hydrogen atom) | 101.5
C-C: [CH2]CC + [CH]=CC(=O)CCl | 102.4
C-H: CCC[C]=CC(=O)CCl + [H] (hydrogen atom) | 108.0
C-H: CCCC=[C]C(=O)CCl + [H] (hydrogen atom) | 108.7